Calculated positions (Å), a relaxed molecule. Atoms in the order of the SMILES, hydrogens last

C=C/C=C(\C(=O)c1ccc(C)cc1)c1cccs1

Bonds of each atom but hydrogen, with their lengths:
C1: C2 1.340, H19 1.079, H20 1.082
C2: C1 1.340, C3 1.448, H21 1.085
C3: C2 1.448, C4 1.349, H22 1.086
C4: C3 1.349, C5 1.508, C14 1.457
C5: C4 1.508, O6 1.216, C7 1.487
O6: C5 1.216
C7: C5 1.487, C8 1.399, C13 1.394
C8: C7 1.399, C9 1.384, H23 1.081
C9: C8 1.384, C10 1.399, H24 1.082
C10: C9 1.399, C11 1.502, C12 1.393
C11: C10 1.502, H25 1.090, H26 1.089, H27 1.087
C12: C10 1.393, C13 1.391, H28 1.081
C13: C7 1.394, C12 1.391, H29 1.080
C14: C4 1.457, C15 1.374, S18 1.728
C15: C14 1.374, C16 1.419, H30 1.079
C16: C15 1.419, C17 1.365, H31 1.079
C17: C16 1.365, S18 1.712, H32 1.077
S18: C14 1.728, C17 1.712

Double bonds: C1=C2, C3=C4, C5=O6
Aromatic bonds: C7:C8, C7:C13, C8:C9, C9:C10, C10:C12, C12:C13, C14:C15, C14:S18, C15:C16, C16:C17, C17:S18

C3=C4 E: C2 and C14 on opposite sides

atom x y z
C1 0.607 1.203 3.925
C2 0.702 0.518 2.777
C3 -0.209 -0.550 2.420
C4 -0.157 -1.259 1.274
C5 0.923 -1.016 0.250
O6 1.817 -1.829 0.110
C7 0.839 0.203 -0.597
C8 1.870 0.456 -1.508
C9 1.820 1.573 -2.324
C10 0.742 2.462 -2.257
C11 0.683 3.655 -3.168
C12 -0.282 2.203 -1.349
C13 -0.238 1.085 -0.523
C14 -1.094 -2.321 0.931
C15 -0.955 -3.283 -0.040
C16 -2.065 -4.165 -0.109
C17 -3.034 -3.857 0.802
S18 -2.608 -2.494 1.746
H19 1.302 1.992 4.166
H20 -0.170 0.980 4.644
H21 1.494 0.764 2.078
H22 -0.973 -0.797 3.151
H23 2.698 -0.237 -1.558
H24 2.624 1.765 -3.022
H25 0.356 3.359 -4.165
H26 1.664 4.117 -3.268
H27 -0.014 4.401 -2.794
H28 -1.120 2.883 -1.283
H29 -1.038 0.899 0.179
H30 -0.074 -3.364 -0.657
H31 -2.138 -4.991 -0.799
H32 -3.974 -4.355 0.968